Computed acidities (gas phase, 298.15 K, ±0.6 kcal/mol):

**CC(=O)Nc1ncc(S)cn1**

{"ion_formed": "CC(=O)Nc1ncc([S-])cn1", "atom": "S", "deprotonation_enthalpy_kcal_per_mol": 325.1}
{"ion_formed": "CC(=O)[N-]c1ncc(S)cn1", "atom": "N", "deprotonation_enthalpy_kcal_per_mol": 346.7}
{"ion_formed": "[CH2-]C(=O)Nc1ncc(S)cn1", "atom": "C", "deprotonation_enthalpy_kcal_per_mol": 362.3}

**CC1CCC(N(CC(C)(C)C)c2ncc[nH]2)O1**

{"ion_formed": "CC1CCC(N(CC(C)(C)C)c2ncc[n-]2)O1", "atom": "N", "deprotonation_enthalpy_kcal_per_mol": 344.9}